## Geometry, computed (isolated molecules, Å, at the energy minimum)

28
C12H12O3S
C -3.600 -1.785 -0.750
C -0.087 2.334 -0.883
C 2.554 0.922 2.858
C 1.858 0.769 1.718
H 5.042 -0.193 4.432
O 4.283 0.397 4.341
C 0.822 0.019 -0.647
H 0.012 3.352 -1.229
H -2.403 -1.425 1.008
H -4.543 -2.023 -2.670
C -2.632 -1.061 -2.823
H 0.994 -0.663 -1.486
C -1.440 -0.730 -0.765
C 0.873 1.441 -1.113
H -2.684 -0.947 -3.897
H -0.989 2.063 -0.352
H -0.722 -0.093 -2.696
O -0.387 -0.307 0.005
C -2.487 -1.325 -0.064
O 4.177 -0.746 2.410
C -1.509 -0.586 -2.147
S 2.208 -0.376 0.467
C 3.728 0.105 3.145
H 1.775 1.716 -1.645
H -4.407 -2.250 -0.202
H 2.250 1.659 3.585
C -3.678 -1.659 -2.136
H 0.994 1.394 1.536

Structure: C=C[C@H](Oc1ccccc1)S/C=C\C(=O)O

35
C14H20O
C 0.777 -1.097 0.852
H -3.396 3.491 0.700
C -0.967 0.529 -1.004
C 1.208 -1.257 3.270
C 3.100 -1.614 1.686
H 2.303 -0.260 -0.311
C 0.403 0.318 -1.173
H 0.198 -3.461 1.987
C -3.075 3.182 -0.290
H 1.545 -3.723 0.876
H 0.738 1.768 -4.232
C 0.257 1.417 -3.330
H 1.448 -0.196 3.348
H -0.296 -1.223 0.972
H 1.742 -1.790 4.057
H 3.649 -2.140 2.468
C 1.266 -3.298 1.840
C 1.005 0.779 -2.350
H 0.138 -1.377 3.445
H -3.603 2.038 -2.531
C 1.233 -0.365 -0.170
H -3.517 3.848 -1.038
H 3.375 -0.560 1.732
C 1.602 -1.804 1.894
H -1.691 2.123 -3.902
H 1.802 -3.836 2.624
C -1.725 1.168 -1.980
H -1.458 0.220 -0.091
H -1.987 3.254 -0.356
H -3.728 0.412 -1.844
H 2.068 0.632 -2.491
C -3.206 1.365 -1.762
O -3.521 1.855 -0.475
H 3.420 -2.013 0.724
C -1.107 1.614 -3.146

Structure: COCc1cccc(/C=C/C(C)(C)C)c1

20
C6H11NO2
H -1.523 -0.886 0.096
N -0.594 0.871 -0.591
C 0.655 -1.030 -0.045
O -0.275 -2.163 1.828
H -0.919 -0.965 -1.566
C 0.650 -1.149 1.466
H -1.356 2.760 -0.832
H 2.398 0.301 0.221
O 1.046 2.471 -0.732
H 0.928 -1.996 -0.467
H 0.368 -0.186 1.907
H 1.657 -1.401 1.810
H -2.155 1.526 -1.826
H -0.294 -2.233 2.783
C -1.715 1.735 -0.849
C 1.592 0.097 -0.481
C -0.715 -0.572 -0.565
C 0.692 1.313 -0.615
H 2.042 -0.095 -1.456
H -2.481 1.601 -0.086

Structure: CN1C[C@H](CO)CC1=O

41
C16H22N2O
N 0.331 -1.058 -1.880
C 0.018 -0.668 1.694
C 0.232 0.284 4.009
H -0.954 1.988 3.447
H -0.799 -4.875 -5.210
H 1.077 -0.954 1.666
C -0.425 -0.141 -1.201
H -0.352 -1.743 3.530
H -2.697 -3.514 -4.301
C 0.370 0.813 -0.331
C 0.962 3.241 -0.018
H 1.668 1.493 1.992
H 1.429 0.530 -0.346
H 1.293 0.021 4.073
N 0.937 -2.776 -3.239
H -0.523 -1.386 1.074
C 0.656 -3.759 -4.095
H 0.643 2.408 4.045
H -0.586 3.463 1.458
H 1.017 3.873 2.050
C 0.468 3.168 1.421
O -1.639 -0.073 -1.285
C -0.629 -4.068 -4.513
H 2.036 3.032 -0.042
C -0.083 -2.058 -2.765
H 1.328 -1.048 -1.741
H 0.826 4.246 -0.417
C -0.127 0.738 1.116
C 0.602 1.761 1.992
C -1.678 -3.310 -4.005
H -0.834 2.473 -0.936
H -1.193 0.996 1.102
C 0.230 2.231 -0.893
H 1.507 -4.320 -4.460
H -1.558 -0.528 3.142
C -0.484 -0.736 3.132
H -0.163 0.254 5.026
H 0.610 2.264 -1.916
C 0.099 1.687 3.430
H -2.194 -1.666 -2.693
C -1.417 -2.281 -3.113

Structure: O=C(Nc1ccccn1)[C@H]1CCC[C@H]2CCCC[C@@H]21

41
C16H22N2O
C -0.894 -2.166 -2.018
H 1.845 -0.874 1.681
N 0.847 -0.816 1.799
H -2.006 -0.920 -3.390
H -0.643 3.707 -3.058
C 0.482 -2.213 -1.362
H -2.092 -0.560 5.316
C 0.059 -0.806 0.677
H -1.054 -3.087 -2.581
H 0.206 1.728 0.041
C 1.272 -0.719 5.279
H 1.240 -2.365 -2.135
H 1.367 0.217 -2.332
C -0.003 -0.642 5.820
H 0.973 3.746 -1.150
C -0.750 0.347 -2.186
N 1.515 -0.773 3.969
C -0.575 2.860 -2.374
H -1.341 3.008 -1.607
O -1.157 -0.726 0.723
C -1.080 -0.619 4.942
H 2.144 -0.739 5.920
C 0.796 2.826 -1.708
H 1.570 2.768 -2.480
C 0.919 1.620 -0.783
H 1.917 1.583 -0.337
C 0.839 -0.915 -0.621
C 0.468 -0.750 3.143
C -1.014 -0.955 -2.934
C -0.852 1.556 -3.111
H -1.843 1.579 -3.570
H -0.291 -1.042 -3.755
H -1.659 -0.657 2.857
H -0.129 1.439 -3.926
H 0.553 -3.061 -0.677
H -0.142 -0.602 6.889
C 0.630 0.316 -1.522
H -1.500 0.447 -1.395
H 1.903 -0.953 -0.369
C -0.858 -0.672 3.575
H -1.664 -2.114 -1.248

Structure: O=C(Nc1ccccn1)[C@H]1CCC[C@@H]2CCCC[C@H]21